Calculated positions (pm) and forces (nN, ±0.014), distorted molecules. Atoms in the order of the SMILES, hydrogens last

F[C@@H]1CC[C@@H]([SiH3])C1:

Energy above the relaxed shape: 53 zJ

18
positions, forces
F -21.3 -39.8 252.2 0.235 -1.583 0.962
C -43.2 59.5 161.2 -0.787 3.564 1.290
C -163.9 22.8 71.8 2.397 2.714 0.913
C -99.7 -63.8 -34.8 -2.139 1.079 -3.466
C 49.9 -50.1 -23.4 3.492 -1.814 0.978
Si 142.9 -39.9 -188.6 -0.257 -1.505 1.494
C 77.6 71.0 70.5 -2.950 -2.263 -0.947
H -57.1 153.8 222.9 -0.191 -1.527 -1.194
H -240.1 -21.2 131.4 -0.965 -0.841 0.551
H -201.8 119.2 33.4 0.071 -0.843 -0.112
H -133.2 -26.8 -136.2 0.267 -0.601 1.409
H -134.2 -165.6 -30.0 0.136 -0.705 0.156
H 87.2 -140.8 32.7 -0.289 1.280 -0.952
H 96.0 77.8 -255.4 -0.390 1.223 -0.816
H 289.1 -30.6 -167.1 -0.113 -0.039 -0.062
H 110.0 -159.4 -270.4 0.193 0.205 0.002
H 170.3 68.8 122.5 1.116 -0.112 0.595
H 66.4 160.7 15.2 0.173 1.763 -0.801

OC[C@@H](Br)CCCCl:

Energy above the relaxed shape: 1023 zJ

18
positions, forces
O -249.0 -20.9 242.9 -4.147 2.979 1.596
C -148.1 -72.2 165.2 10.251 17.121 11.961
C -91.0 31.1 60.0 -4.698 0.394 5.453
Br -42.4 213.4 138.9 -1.432 -1.097 0.386
C 31.3 -14.5 9.5 -30.932 -1.652 -25.768
C 69.5 70.5 -134.3 0.264 -0.005 6.365
C 188.2 23.6 -204.1 -2.262 -2.609 -4.354
Cl 162.2 -140.0 -282.3 -0.863 -0.915 -0.191
H -247.7 76.0 279.7 1.633 -4.680 -2.681
H -53.5 -97.2 258.0 -2.909 1.012 -4.633
H -162.5 -157.6 134.9 -3.739 -13.579 -6.043
H -183.9 46.6 -0.6 2.418 0.537 -0.594
H 106.6 -23.3 36.4 33.413 -3.044 15.965
H 4.3 -120.5 -34.7 0.861 2.318 1.207
H -15.1 77.7 -198.0 -1.198 0.868 -0.467
H 101.9 159.1 -75.1 -1.006 0.543 -2.155
H 220.2 71.8 -294.6 0.047 1.790 0.388
H 266.1 -5.3 -147.1 4.303 0.020 3.565

FC[C@@H]1CC[C@H]1c1ccc(F)cc1:

Energy above the relaxed shape: 1242 zJ

25
positions, forces
F -222.7 -179.6 -195.4 -2.745 3.012 2.194
C -267.1 -72.7 -96.3 14.060 -4.792 3.156
C -132.4 26.0 -96.8 -13.562 4.136 -2.508
C -114.1 101.7 -240.9 11.189 -10.154 9.255
C 33.5 99.7 -178.4 5.550 2.104 -7.329
C 5.0 -14.9 -87.3 5.279 -3.733 -0.658
C 80.4 -25.5 39.5 -5.946 16.595 -0.543
C 91.1 102.1 125.0 -3.486 -3.921 -5.953
C 152.4 74.0 241.1 -0.407 15.793 3.642
C 222.0 -25.2 288.6 -4.350 -13.428 -3.526
F 263.2 -45.3 411.5 1.555 1.459 1.091
C 176.4 -148.5 216.0 6.359 0.476 2.867
C 107.4 -137.1 91.5 7.319 -12.505 1.402
H -226.9 -120.4 5.3 -3.934 0.541 -2.773
H -364.4 -38.8 -108.4 -2.253 0.811 -0.657
H -174.1 118.7 -38.2 2.477 -2.960 0.004
H -148.6 35.0 -306.1 -0.283 -4.029 -5.326
H -163.0 178.4 -235.1 -7.863 13.809 0.052
H 120.8 91.7 -256.0 -2.341 -1.645 1.184
H 88.0 188.3 -138.4 -2.942 0.050 1.129
H 34.7 -116.1 -133.0 -2.122 2.253 -0.436
H 31.8 204.3 100.2 2.956 -4.374 1.038
H 160.0 174.5 296.5 -0.037 -2.410 0.128
H 239.7 -237.2 257.0 -3.071 1.514 -1.869
H 122.4 -217.7 3.1 -1.403 1.398 4.432